Bonds broken and formed, computed (gas phase, 298.15 K, bond dissociation enthalpies in kcal/mol, ±0.6 kcal/mol)

CN(C[N+](=O)[O-])C(=O)CC1CC1 + chloromethane (CCl) -> methane (C) + CN(C(=O)CC1CC1)C(Cl)[N+](=O)[O-]: ΔH 0.9 kcal/mol
  broken: H-C in CN(C[N+](=O)[O-])C(=O)CC1CC1 94.0, C-Cl in chloromethane (CCl) 83.6
  formed: H-C in methane (C) 104.7, C-Cl in CN(C(=O)CC1CC1)C(Cl)[N+](=O)[O-] 72.0

CC(C)(C)COCC(N)=O + ammonia (N) -> NCC(N)=O + CC(C)(C)CO: ΔH 1.6 kcal/mol
  broken: C-O in CC(C)(C)COCC(N)=O 82.6, N-H in ammonia (N) 107.2
  formed: C-N in NCC(N)=O 84.2, O-H in CC(C)(C)CO 104.0